## Conformers, calculated (isolated molecules, atoms numbered as in the SMILES, hydrogens last, machine-learned potential, ±0.4 kJ/mol)

### COCC(=O)/N=C\c1ccc(N)cc1

conformer: shape | ΔE (kJ/mol)
1: C1-O2-C3-C4 -77°; O2-C3-C4-O5 5°; C3-C4-N6-C7 87°; N6-C7-C8-C9 13°; C10-C11-N12-H23 23° | 0.0
2: C1-O2-C3-C4 -76°; O2-C3-C4-O5 7°; C3-C4-N6-C7 87°; N6-C7-C8-C9 13°; C10-C11-N12-H23 -24° | 0.1
3: C1-O2-C3-C4 72°; O2-C3-C4-O5 2°; C3-C4-N6-C7 85°; N6-C7-C8-C9 19°; C10-C11-N12-H23 23° | 1.2
4: C1-O2-C3-C4 -80°; O2-C3-C4-O5 176°; C3-C4-N6-C7 -82°; N6-C7-C8-C9 162°; C10-C11-N12-H23 -24° | 1.8

### COC/C=N\C(=O)CC(=O)O

1: C1-O2-C3-C4 -171°; O2-C3-C4-N5 20°; C4-N5-C6-O7 89°; N5-C6-C8-C9 139°; C6-C8-C9-O10 -144°; hydrogen bond O11-H···O7 1.79 Å | 0.0
2: C1-O2-C3-C4 86°; O2-C3-C4-N5 30°; C4-N5-C6-O7 82°; N5-C6-C8-C9 146°; C6-C8-C9-O10 -145°; hydrogen bond O11-H···O7 1.79 Å | 6.0
3: C1-O2-C3-C4 -75°; O2-C3-C4-N5 153°; C4-N5-C6-O7 60°; N5-C6-C8-C9 73°; C6-C8-C9-O10 6° | 10.3
4: C1-O2-C3-C4 -179°; O2-C3-C4-N5 164°; C4-N5-C6-O7 60°; N5-C6-C8-C9 70°; C6-C8-C9-O10 13° | 11.1
5: C1-O2-C3-C4 74°; O2-C3-C4-N5 -135°; C4-N5-C6-O7 71°; N5-C6-C8-C9 71°; C6-C8-C9-O10 2° | 11.2

### COC/C=N/C(=O)CCC(=O)O

1: C1-O2-C3-C4 -68°; O2-C3-C4-N5 138°; C4-N5-C6-O7 -64°; N5-C6-C8-C9 -146°; C6-C8-C9-C10 63° | 0.0
2: C1-O2-C3-C4 70°; O2-C3-C4-N5 -137°; C4-N5-C6-O7 -67°; N5-C6-C8-C9 -152°; C6-C8-C9-C10 63° | 0.2
3: C1-O2-C3-C4 -78°; O2-C3-C4-N5 3°; C4-N5-C6-O7 65°; N5-C6-C8-C9 151°; C6-C8-C9-C10 -63° | 4.0

### COC/C=N\C(=O)CCC(=O)O

1: C1-O2-C3-C4 -180°; O2-C3-C4-N5 158°; C4-N5-C6-O7 74°; N5-C6-C8-C9 172°; C6-C8-C9-C10 -67° | 0.0
2: C1-O2-C3-C4 74°; O2-C3-C4-N5 -145°; C4-N5-C6-O7 -65°; N5-C6-C8-C9 -163°; C6-C8-C9-C10 68° | 0.7
3: C1-O2-C3-C4 -73°; O2-C3-C4-N5 135°; C4-N5-C6-O7 -72°; N5-C6-C8-C9 -162°; C6-C8-C9-C10 66° | 3.2
4: C1-O2-C3-C4 -151°; O2-C3-C4-N5 29°; C4-N5-C6-O7 78°; N5-C6-C8-C9 -161°; C6-C8-C9-C10 -70° | 3.3
5: C1-O2-C3-C4 180°; O2-C3-C4-N5 155°; C4-N5-C6-O7 55°; N5-C6-C8-C9 30°; C6-C8-C9-C10 62° | 6.3

### COC/C=N/C(=O)CCO

1: C1-O2-C3-C4 -177°; O2-C3-C4-N5 -150°; C4-N5-C6-O7 51°; N5-C6-C8-C9 177°; C6-C8-C9-O10 63°; hydrogen bond O10-H···O7 2.15 Å | 0.0
2: C1-O2-C3-C4 -76°; O2-C3-C4-N5 -1°; C4-N5-C6-O7 -58°; N5-C6-C8-C9 177°; C6-C8-C9-O10 61°; hydrogen bond O10-H···O7 2.18 Å | 2.8
3: C1-O2-C3-C4 178°; O2-C3-C4-N5 147°; C4-N5-C6-O7 -45°; N5-C6-C8-C9 55°; C6-C8-C9-O10 -73°; hydrogen bond O10-H···N5 2.06 Å | 4.0
4: C1-O2-C3-C4 72°; O2-C3-C4-N5 -140°; C4-N5-C6-O7 44°; N5-C6-C8-C9 -55°; C6-C8-C9-O10 73°; hydrogen bond O10-H···N5 2.05 Å | 5.1
5: C1-O2-C3-C4 180°; O2-C3-C4-N5 0°; C4-N5-C6-O7 -45°; N5-C6-C8-C9 50°; C6-C8-C9-O10 -74°; hydrogen bond O10-H···N5 2.06 Å | 6.3

### COC/C=N/C(=O)CN

1: C1-O2-C3-C4 -179°; O2-C3-C4-N5 -152°; C4-N5-C6-O7 49°; N5-C6-C8-N9 177°; C6-C8-N9-H18 -63° | 0.0
2: C1-O2-C3-C4 71°; O2-C3-C4-N5 -142°; C4-N5-C6-O7 -55°; N5-C6-C8-N9 -178°; C6-C8-N9-H18 -57° | 0.2
3: C1-O2-C3-C4 -75°; O2-C3-C4-N5 0°; C4-N5-C6-O7 -51°; N5-C6-C8-N9 -178°; C6-C8-N9-H18 -54° | 2.9
4: C1-O2-C3-C4 178°; O2-C3-C4-N5 153°; C4-N5-C6-O7 -45°; N5-C6-C8-N9 -166°; C6-C8-N9-H18 -33° | 3.6
5: C1-O2-C3-C4 75°; O2-C3-C4-N5 1°; C4-N5-C6-O7 48°; N5-C6-C8-N9 167°; C6-C8-N9-H18 152° | 5.9